Enthalpies of homolysis, computed (gas phase, 298.15 K, from a machine-learned potential, ±0.02 eV)

CSc1csc(CO)n1:

{"bond": "C-S", "radicals_formed": "[CH3] (methyl radical) + OCc1nc([S])cs1", "enthalpy_of_homolysis_ev": 2.914}
{"bond": "C-H", "radicals_formed": "CSc1csc([CH]O)n1 + [H] (hydrogen atom)", "enthalpy_of_homolysis_ev": 3.411}
{"bond": "C-O", "radicals_formed": "[CH2]c1nc(SC)cs1 + [OH] (hydroxyl radical)", "enthalpy_of_homolysis_ev": 3.443}
{"bond": "C-S", "radicals_formed": "C[S] + OCc1n[c]cs1", "enthalpy_of_homolysis_ev": 3.857}
{"bond": "C-H", "radicals_formed": "[CH2]Sc1csc(CO)n1 + [H] (hydrogen atom)", "enthalpy_of_homolysis_ev": 4.115}
{"bond": "C-C", "radicals_formed": "CSc1cs[c]n1 + [CH2]O", "enthalpy_of_homolysis_ev": 4.353}
{"bond": "O-H", "radicals_formed": "CSc1csc(C[O])n1 + [H] (hydrogen atom)", "enthalpy_of_homolysis_ev": 4.604}
{"bond": "C-H", "radicals_formed": "CSc1[c]sc(CO)n1 + [H] (hydrogen atom)", "enthalpy_of_homolysis_ev": 5.156}

C#CC(=O)C(=O)C(C)=O:

{"bond": "C-C", "radicals_formed": "C#C[C]=O + CC(=O)[C]=O", "enthalpy_of_homolysis_ev": 2.881}
{"bond": "C-C", "radicals_formed": "C#CC(=O)[C]=O + C[C]=O (acetyl radical)", "enthalpy_of_homolysis_ev": 2.965}
{"bond": "C-C", "radicals_formed": "C#CC(=O)C(=O)[C]=O + [CH3] (methyl radical)", "enthalpy_of_homolysis_ev": 3.304}
{"bond": "C-H", "radicals_formed": "C#CC(=O)C(=O)C([CH2])=O + [H] (hydrogen atom)", "enthalpy_of_homolysis_ev": 4.138}
{"bond": "C-C", "radicals_formed": "[C]#C + CC(=O)C(=O)[C]=O", "enthalpy_of_homolysis_ev": 4.487}
{"bond": "C-H", "radicals_formed": "[C]#CC(=O)C(=O)C(C)=O + [H] (hydrogen atom)", "enthalpy_of_homolysis_ev": 5.772}

C#CCOCOC:

{"bond": "C-O", "radicals_formed": "C#C[CH2] + COC[O]", "enthalpy_of_homolysis_ev": 3.102}
{"bond": "C-O", "radicals_formed": "C#CCOC[O] + [CH3] (methyl radical)", "enthalpy_of_homolysis_ev": 3.598}
{"bond": "C-H", "radicals_formed": "C#C[CH]OCOC + [H] (hydrogen atom)", "enthalpy_of_homolysis_ev": 3.725}
{"bond": "C-O", "radicals_formed": "C#CCO[CH2] + C[O] (methoxy radical)", "enthalpy_of_homolysis_ev": 3.884}
{"bond": "C-O", "radicals_formed": "C#CC[O] + [CH2]OC", "enthalpy_of_homolysis_ev": 3.900}
{"bond": "C-H", "radicals_formed": "C#CCOCO[CH2] + [H] (hydrogen atom)", "enthalpy_of_homolysis_ev": 4.209}
{"bond": "C-H", "radicals_formed": "C#CCO[CH]OC + [H] (hydrogen atom)", "enthalpy_of_homolysis_ev": 4.244}
{"bond": "C-C", "radicals_formed": "[C]#C + [CH2]OCOC", "enthalpy_of_homolysis_ev": 5.206}
{"bond": "C-H", "radicals_formed": "[C]#CCOCOC + [H] (hydrogen atom)", "enthalpy_of_homolysis_ev": 5.772}